# Electron affinities of radicals (calculated, gas phase, 298.15 K, ±0.5 kcal/mol)

radical: anion | electron affinity (kcal/mol)
[CH2]C(=O)NC(C)CCN: [CH2-]C(=O)NC(C)CCN | 33.8
CC(=O)[N]C(C)CCN: CC(=O)[N-]C(C)CCN | 66.1